# Geometry and vibrations, calculated (gas phase, Å, at the energy minimum)

## C#C[C@H]1[C@H](CC(=O)[C@]2(C)CO[C@H]2O)[C@@]1(C)OC(F)(F)F, C13H15F3O4

35
C13H15F3O4
H 1.3660 0.8325 -2.1884
H 1.8887 -1.9026 -2.8551
H -1.6192 -2.7923 -2.2799
C -1.0399 0.9631 3.0311
F -1.0128 2.2855 3.1461
F -0.4723 0.4245 4.0958
C -0.6352 -3.0040 -1.8680
H -1.0528 -1.4551 0.2926
F -2.3250 0.5942 3.0260
H 2.2675 -1.1675 -1.2889
O -0.3849 0.5115 1.9404
C -0.2290 -2.0712 -0.0788
O -0.7014 -3.3572 -0.4640
C 0.3940 0.8305 -1.6904
H -2.4549 0.5420 0.1830
C 2.3471 2.8577 2.3520
H 0.4984 -1.6787 1.6496
O -1.3612 -0.3808 -2.7379
H 3.0631 3.0740 3.1055
C 0.5559 2.3075 0.4916
H -0.1275 -3.7722 -2.4483
C 0.6097 0.9542 -0.2012
C -0.3515 -0.4394 -2.0689
H -2.4602 2.1438 0.9348
H 1.9930 -2.8973 -1.3945
O 0.7905 -2.1236 0.8500
H 0.2292 3.1428 -0.1151
C 1.5295 2.6150 1.5006
C -1.9174 1.4862 0.2591
C 0.1857 -1.7526 -1.5456
H 1.3463 0.2893 0.2287
C -0.5119 1.2595 0.7349
H -0.1787 1.6676 -2.0850
C 1.6754 -1.9333 -1.7861
H -1.9040 1.9462 -0.7260

Harmonic vibrations (cm^-1): 38, 44, 48, 55, 60, 83, 100, 116, 127, 148, 160, 208, 216, 231, 244, 261, 279, 290, 305, 330, 360, 370, 391, 415, 434, 452, 466, 516, 539, 580, 602, 608, 631, 639, 645, 670, 683, 700, 783, 823, 832, 887, 895, 927, 955, 969, 985, 990, 1006, 1020, 1022, 1071, 1087, 1120, 1136, 1144, 1160, 1161, 1186, 1202, 1210, 1229, 1241, 1276, 1286, 1296, 1305, 1308, 1319, 1340, 1365, 1378, 1417, 1436, 1457, 1476, 1477, 1496, 1501, 1506, 1518, 1534, 1755, 2183, 3035, 3044, 3053, 3056, 3070, 3116, 3122, 3133, 3134, 3138, 3148, 3157, 3184, 3462, 3830
Zero-point energy: 167.8 kcal/mol
Entropy at 298.15 K (vibrations below 60 cm^-1 counted as 60): 612.5 J/(mol K)
Rotational constants (GHz): 0.536, 0.244, 0.221

## C#C[C@H]1[C@H](CC(=O)[C@]2(C)CO[C@@H]2O)[C@@]1(C)OC(F)(F)F, C13H15F3O4

35
C13H15F3O4
C -2.3343 -0.2806 1.0472
C 3.3828 -0.2304 -1.7688
H -0.3366 -1.5137 -0.3744
C -4.6731 0.9246 1.2655
H -2.3669 -1.3631 1.0435
H 1.7962 -0.3105 -4.1166
C -1.2381 0.3593 0.2070
O 3.3443 0.5489 -2.9869
H -0.8621 -0.5228 -1.7048
C 1.0016 0.0641 -0.8877
H -1.4845 1.3471 -0.1564
C -0.0791 -0.5761 2.3553
O 1.3694 1.0605 -0.3005
O -1.2438 1.5973 2.2518
H 0.8880 -0.0770 2.3835
C 1.9693 0.2591 -3.2028
H 0.0223 -1.5079 1.8025
H 1.7555 -2.6728 -1.2503
C -1.5604 1.6709 3.5563
O 1.1830 1.3866 -3.2957
H -0.3810 -0.8250 3.3703
H 1.4125 1.9662 -2.5596
C 1.9030 -0.6096 -1.8985
F -2.0925 2.8577 3.7864
F -2.4223 0.7311 3.9441
H -5.6098 1.4152 1.3585
H 0.6074 -2.2362 -2.5214
F -0.4823 1.5522 4.3429
C -3.6070 0.3712 1.1668
C 1.6204 -2.0771 -2.1537
C -0.4005 -0.4777 -0.7140
C -1.0883 0.3085 1.6851
H 4.0670 -1.0734 -1.8567
H 2.3100 -2.4559 -2.9074
H 3.6297 0.3896 -0.9104

Harmonic vibrations (cm^-1): 11, 24, 39, 48, 61, 75, 85, 116, 128, 147, 166, 193, 217, 244, 266, 274, 279, 297, 329, 334, 358, 390, 405, 422, 449, 451, 468, 530, 539, 572, 585, 602, 622, 626, 644, 667, 692, 742, 782, 815, 829, 881, 887, 911, 954, 975, 981, 987, 998, 1027, 1028, 1059, 1087, 1098, 1130, 1149, 1158, 1166, 1178, 1196, 1207, 1238, 1248, 1266, 1278, 1290, 1296, 1320, 1329, 1356, 1366, 1396, 1421, 1430, 1454, 1455, 1484, 1502, 1507, 1509, 1520, 1522, 1752, 2182, 3035, 3037, 3055, 3062, 3074, 3077, 3112, 3120, 3131, 3137, 3140, 3152, 3187, 3464, 3770
Zero-point energy: 167.6 kcal/mol
Entropy at 298.15 K (vibrations below 60 cm^-1 counted as 60): 614.2 J/(mol K)
Rotational constants (GHz): 0.693, 0.162, 0.152

## CO[C@H]1C[C@]1(Cl)NC(=O)[C@]12CC[C@H]1NC2, C10H15ClN2O2

30
C10H15ClN2O2
N -1.4540 0.3261 2.6538
H -0.1737 1.0300 -2.6961
C -2.0042 -0.2438 -2.6380
H -1.5759 -0.2500 0.2206
H -0.3672 2.2193 2.6903
H 2.4512 -0.0050 1.9207
H -0.3967 -1.5511 2.3893
H 1.8565 0.3055 -3.8124
C -0.2377 -0.4934 2.5892
O -0.0059 -0.5897 -4.0032
C -0.7492 1.4589 2.0056
H 1.4796 -0.9870 3.9465
C -0.5607 0.0394 -2.9144
C -0.9481 -0.7570 -1.6973
H -2.4606 -0.9836 -3.2774
C 0.4269 0.1286 0.0947
H 0.6386 0.5172 4.3501
H 2.0375 1.5995 2.5548
H -1.8263 0.5014 3.5793
C 0.9449 -0.1357 3.5335
H 1.7647 -1.1963 -4.7656
C 1.6616 0.5962 2.3651
H -2.6384 0.5572 -2.2902
O 1.4535 0.0606 -0.5501
C 1.4089 -0.6886 -3.8749
Cl -0.6384 -2.4987 -1.7206
C 0.3773 0.4938 1.5451
H -1.3283 1.9424 1.2204
H 1.6794 -1.2505 -2.9818
N -0.8151 -0.1458 -0.4370

Harmonic vibrations (cm^-1): 31, 44, 72, 80, 105, 125, 151, 161, 191, 219, 242, 281, 345, 358, 397, 405, 431, 472, 480, 575, 600, 632, 649, 727, 744, 793, 801, 823, 868, 898, 910, 944, 948, 959, 1001, 1010, 1025, 1044, 1052, 1076, 1089, 1128, 1131, 1136, 1169, 1178, 1189, 1190, 1224, 1229, 1234, 1252, 1269, 1273, 1309, 1313, 1335, 1363, 1376, 1414, 1473, 1478, 1497, 1500, 1502, 1510, 1526, 1534, 1761, 3026, 3032, 3066, 3076, 3095, 3096, 3105, 3124, 3127, 3142, 3153, 3158, 3255, 3512, 3546
Zero-point energy: 155.5 kcal/mol
Entropy at 298.15 K (vibrations below 60 cm^-1 counted as 60): 511.0 J/(mol K)
Rotational constants (GHz): 1.100, 0.313, 0.298

## CO[C@](O)(COC(C)=O)C(F)(F)F, C6H9F3O4

22
C6H9F3O4
O 0.2894 1.1988 1.1733
F -0.0383 -2.7744 1.3187
H 2.0506 2.8152 -0.0237
H -0.3568 -0.4190 2.1400
H -1.6490 0.4760 1.3051
C 1.1255 -1.6279 -1.5137
H 1.2106 3.5631 1.3273
H 0.7952 4.0302 -0.3474
H 2.0984 -1.2789 -1.8431
C -0.9646 -2.2498 0.5131
C -0.5358 -0.8492 0.0224
O 0.7978 -0.8338 -0.3742
O -0.8265 2.0685 -0.5701
F -2.1036 -2.1701 1.2090
H 0.3933 -1.4898 -2.3055
H -1.4271 0.4213 -1.0720
H 1.1897 -2.6824 -1.2494
C -0.6290 0.1061 1.2304
F -1.1599 -3.0995 -0.4889
O -1.4284 -0.5460 -0.9917
C 0.0752 2.1244 0.2365
C 1.0934 3.2172 0.3040

Harmonic vibrations (cm^-1): 41, 52, 70, 92, 111, 140, 183, 203, 226, 252, 278, 305, 332, 381, 396, 444, 473, 551, 591, 604, 616, 662, 677, 734, 781, 860, 968, 984, 1031, 1075, 1077, 1110, 1177, 1188, 1205, 1218, 1230, 1260, 1303, 1322, 1346, 1410, 1427, 1478, 1480, 1485, 1487, 1495, 1513, 1522, 1776, 3051, 3069, 3097, 3133, 3146, 3161, 3168, 3187, 3642
Zero-point energy: 101.9 kcal/mol
Entropy at 298.15 K (vibrations below 60 cm^-1 counted as 60): 483.8 J/(mol K)
Rotational constants (GHz): 1.488, 0.519, 0.488

## C=CC/C=C/P, C5H9P

15
C5H9P
H 2.7952 1.9963 -1.2697
C -0.4853 1.0433 -0.2428
C 0.6917 0.8155 -0.8327
H 1.1660 -0.1530 -0.7249
H -1.2704 0.3970 1.6249
H -0.7529 -1.8342 -0.4374
H 0.1480 -3.0134 1.4813
C -0.7198 -1.3456 0.5304
C -0.2182 -2.0016 1.5749
H -0.9428 2.0222 -0.3510
H -2.2918 0.0595 0.2491
H 1.8056 1.3706 -2.9454
C -1.2516 0.0509 0.5879
H -0.1640 -1.5404 2.5525
P 1.4903 2.1330 -1.7970

Harmonic vibrations (cm^-1): 73, 102, 143, 181, 227, 282, 402, 480, 673, 720, 763, 880, 900, 914, 937, 941, 1008, 1023, 1039, 1125, 1137, 1232, 1257, 1320, 1335, 1357, 1456, 1479, 1669, 1697, 2398, 2400, 3020, 3057, 3137, 3142, 3152, 3158, 3237
Zero-point energy: 76.4 kcal/mol
Entropy at 298.15 K (vibrations below 60 cm^-1 counted as 60): 365.8 J/(mol K)
Rotational constants (GHz): 8.047, 1.106, 1.016